**Calculated bond strengths (isolated molecules, 298.15 K, some bonds left out, ±2 kJ/mol)**

CC(=O)c1ncccc1C(=O)O:

bond: radicals formed | bond dissociation enthalpy (kJ/mol)
C-C: [CH3] + O=[C]c1ncccc1C(=O)O | 346.8
C-C: C[C]=O + O=C(O)c1[c]nccc1 | 374.4
C-H: [CH2]C(=O)c1ncccc1C(=O)O + [H] | 399.6
C-C: CC(=O)c1[c]cccn1 + O=[C]O | 430.2
C-H: CC(=O)c1n[c]ccc1C(=O)O + [H] | 451.6
O-H: CC(=O)c1ncccc1C([O])=O + [H] | 463.5
C-H: CC(=O)c1nc[c]cc1C(=O)O + [H] | 476.2
C-H: CC(=O)c1ncc[c]c1C(=O)O + [H] | 477.9

O=Cc1nnn[nH]1:

C-H: O=[C]c1nnn[nH]1 + [H] | 397.4
C-C: [CH]=O + [c]1nnn[nH]1 | 438.5
N-H: O=CC1=NN=N[N]1 + [H] | 481.0

CC(C)c1cccc(F)n1:

C-C: [CH3] + C[CH]c1cccc(F)n1 | 320.8
C-H: C[C](C)c1cccc(F)n1 + [H] | 359.7
C-C: C[CH]C + Fc1ccc[c]n1 | 417.4
C-H: [CH2]C(C)c1cccc(F)n1 + [H] | 428.6
C-H: CC(C)c1c[c]cc(F)n1 + [H] | 471.3
C-H: CC(C)c1[c]ccc(F)n1 + [H] | 478.5
C-H: CC(C)c1cc[c]c(F)n1 + [H] | 482.4
C-F: CC(C)c1ccc[c]n1 + [F] | 528.3

CS(=O)CC(CN)c1ccc([N+](=O)[O-])cc1:

C-S: C[S]=O + [CH2]C(CN)c1ccc([N+](=O)[O-])cc1 | 230.8
C-S: [CH3] + NCC(C[S]=O)c1ccc([N+](=O)[O-])cc1 | 231.7
C-C: CS(=O)C[CH]c1ccc([N+](=O)[O-])cc1 + [CH2]N | 293.1
C-C: [CH2]S(C)=O + NC[CH]c1ccc([N+](=O)[O-])cc1 | 328.5
C-N: [CH2]C(CS(C)=O)c1ccc([N+](=O)[O-])cc1 + [NH2] | 364.2
C-H: CS(=O)C[C](CN)c1ccc([N+](=O)[O-])cc1 + [H] | 364.5
C-H: CS(=O)CC([CH]N)c1ccc([N+](=O)[O-])cc1 + [H] | 383.8
C-H: CS(=O)[CH]C(CN)c1ccc([N+](=O)[O-])cc1 + [H] | 417.6
C-C: CS(=O)C[CH]CN + O=[N+]([O-])c1cc[c]cc1 | 419.0
N-H: CS(=O)CC(C[NH])c1ccc([N+](=O)[O-])cc1 + [H] | 420.6
C-H: [CH2]S(=O)CC(CN)c1ccc([N+](=O)[O-])cc1 + [H] | 424.9
C-H: CS(=O)CC(CN)c1[c]cc([N+](=O)[O-])cc1 + [H] | 472.9
C-H: CS(=O)CC(CN)c1c[c]c([N+](=O)[O-])cc1 + [H] | 482.6